Computed conformers (isolated molecules, atoms numbered as in the SMILES, hydrogens last, ±0.1 kcal/mol)

O=C(O[C@]12OCCCC[C@H]1NCS2)[C@H]1CC[C@H]2CCCC[C@@H]2S1

conformer	shape	ΔE (kcal/mol)
1	O1-C2-O3-C4 1°; C2-O3-C4-O5 -65°; O1-C2-C14-C15 -1°	0.00
2	O1-C2-O3-C4 -3°; C2-O3-C4-O5 -64°; O1-C2-C14-C15 -9°	1.09
3	O1-C2-O3-C4 15°; C2-O3-C4-O5 -62°; O1-C2-C14-C15 135°	2.88
4	O1-C2-O3-C4 3°; C2-O3-C4-O5 -67°; O1-C2-C14-C15 -113°	3.24

O=C(O[C@]12OCCCC[C@H]1NCS2)[C@@H]1CC[C@H]2CCCC[C@@H]2S1

conformer	shape	ΔE (kcal/mol)
1	O1-C2-O3-C4 -2°; C2-O3-C4-O5 175°; O1-C2-C14-C15 10°; hydrogen bond N11-H···O1 2.03 Å	0.00
2	O1-C2-O3-C4 0°; C2-O3-C4-O5 -68°; O1-C2-C14-C15 7°; C2 on C14 equatorial; C18 on C17 equatorial; C21 on C22 equatorial; C16 on C17 equatorial; S23 on C22 equatorial	0.91
3	O1-C2-O3-C4 -2°; C2-O3-C4-O5 -69°; O1-C2-C14-C15 -98°; C2 on C14 equatorial; C18 on C17 equatorial; C21 on C22 equatorial; C16 on C17 equatorial; S23 on C22 equatorial	1.16
4	O1-C2-O3-C4 -1°; C2-O3-C4-O5 -67°; O1-C2-C14-C15 35°; C2 on C14 equatorial; C18 on C17 equatorial; C21 on C22 equatorial; C16 on C17 equatorial; S23 on C22 equatorial	1.19
5	O1-C2-O3-C4 -5°; C2-O3-C4-O5 172°; O1-C2-C14-C15 -65°; C2 on C14 equatorial; C18 on C17 equatorial; C21 on C22 equatorial; C16 on C17 equatorial; S23 on C22 equatorial; hydrogen bond N11-H···O1 2.17 Å	2.77

O=C(O[C@H]1[C@H](C#Cc2nncs2)CCC[C@@H]1C(=O)O)c1cn[nH]c1

conformer	shape	ΔE (kcal/mol)
1	O1-C2-O3-C4 2°; C2-O3-C4-C5 101°; C15-C16-C17-O18 -87°; C16-C17-O19-H35 -177°; O1-C2-C20-C21 180°; O3 on C4 equatorial; C6 on C5 equatorial; C17 on C16 equatorial	0.00
2	O1-C2-O3-C4 3°; C2-O3-C4-C5 101°; C15-C16-C17-O18 -84°; C16-C17-O19-H35 -177°; O1-C2-C20-C21 2°; O3 on C4 equatorial; C6 on C5 equatorial; C17 on C16 equatorial	0.11
3	O1-C2-O3-C4 0°; C2-O3-C4-C5 80°; C15-C16-C17-O18 -174°; C16-C17-O19-H35 178°; O1-C2-C20-C21 -179°; O3 on C4 axial; C6 on C5 axial; C17 on C16 axial	1.70
4	O1-C2-O3-C4 -4°; C2-O3-C4-C5 -61°; C15-C16-C17-O18 -73°; C16-C17-O19-H35 -178°; O1-C2-C20-C21 -3°; O3 on C4 equatorial; C6 on C5 equatorial; C17 on C16 equatorial	2.45
5	O1-C2-O3-C4 -1°; C2-O3-C4-C5 -61°; C15-C16-C17-O18 -57°; C16-C17-O19-H35 180°; O1-C2-C20-C21 -2°; O3 on C4 equatorial; C6 on C5 equatorial; C17 on C16 equatorial	2.54

O=C(O[C@H]1[C@H](C(=O)O)CCC[C@H]1C#Cc1nncs1)c1cn[nH]c1

conformer	shape	ΔE (kcal/mol)
1	O1-C2-O3-C4 2°; C2-O3-C4-C5 159°; C4-C5-C6-O7 -37°; C5-C6-O8-H27 177°; O1-C2-C20-C21 179°; O3 on C4 equatorial; C6 on C5 equatorial; C13 on C12 axial	0.00
2	O1-C2-O3-C4 1°; C2-O3-C4-C5 160°; C4-C5-C6-O7 -39°; C5-C6-O8-H27 177°; O1-C2-C20-C21 0°; O3 on C4 equatorial; C6 on C5 equatorial; C13 on C12 axial	0.08
3	O1-C2-O3-C4 2°; C2-O3-C4-C5 158°; C4-C5-C6-O7 -36°; C5-C6-O8-H27 177°; O1-C2-C20-C21 178°; O3 on C4 equatorial; C6 on C5 equatorial; C13 on C12 axial	0.16
4	O1-C2-O3-C4 2°; C2-O3-C4-C5 161°; C4-C5-C6-O7 128°; C5-C6-O8-H27 -179°; O1-C2-C20-C21 2°; O3 on C4 equatorial; C6 on C5 equatorial; C13 on C12 axial	0.35
5	O1-C2-O3-C4 3°; C2-O3-C4-C5 96°; C4-C5-C6-O7 94°; C5-C6-O8-H27 174°; O1-C2-C20-C21 -177°; O3 on C4 equatorial; C6 on C5 equatorial; C13 on C12 axial	2.83

O=C(O[C@H]1[C@H]2SCC[C@@H]2NC[C@H]1S)c1cn(/C=N\O)nn1

conformer	shape	ΔE (kcal/mol)
1	O1-C2-O3-C4 3°; C2-O3-C4-C5 101°; C11-C12-S13-H33 62°; O1-C2-C14-C15 -3°; C15-N16-C17-N18 1°; O3 on C4 axial; S6 on C5 equatorial; C8 on C9 equatorial; S13 on C12 equatorial	0.00
2	O1-C2-O3-C4 4°; C2-O3-C4-C5 103°; C11-C12-S13-H33 62°; O1-C2-C14-C15 0°; C15-N16-C17-N18 2°; O3 on C4 axial; S6 on C5 equatorial; C8 on C9 equatorial; S13 on C12 equatorial	0.01
3	O1-C2-O3-C4 7°; C2-O3-C4-C5 102°; C11-C12-S13-H33 -85°; O1-C2-C14-C15 3°; C15-N16-C17-N18 1°; O3 on C4 axial; S6 on C5 equatorial; C8 on C9 equatorial; S13 on C12 equatorial	1.44
4	O1-C2-O3-C4 2°; C2-O3-C4-C5 119°; C11-C12-S13-H33 -172°; O1-C2-C14-C15 0°; C15-N16-C17-N18 -1°; O3 on C4 axial; S6 on C5 equatorial; C8 on C9 equatorial; S13 on C12 equatorial	1.50
5	O1-C2-O3-C4 0°; C2-O3-C4-C5 132°; C11-C12-S13-H33 172°; O1-C2-C14-C15 1°; C15-N16-C17-N18 1°; O3 on C4 axial; S6 on C5 equatorial; C8 on C9 equatorial; S13 on C12 equatorial	1.64

O=C(O[C@H]1[C@@H]2SCC[C@H]2NC[C@H]1S)c1cn(/C=N/O)nn1

conformer	shape	ΔE (kcal/mol)
1	O1-C2-O3-C4 -3°; C2-O3-C4-C5 154°; C11-C12-S13-H33 162°; O1-C2-C14-C15 -8°; C15-N16-C17-N18 -1°; O3 on C4 equatorial; S6 on C5 equatorial; C8 on C9 equatorial; S13 on C12 axial	0.00
2	O1-C2-O3-C4 -2°; C2-O3-C4-C5 157°; C11-C12-S13-H33 160°; O1-C2-C14-C15 -4°; C15-N16-C17-N18 1°; O3 on C4 equatorial; S6 on C5 equatorial; C8 on C9 equatorial; S13 on C12 axial	0.00
3	O1-C2-O3-C4 -1°; C2-O3-C4-C5 164°; C11-C12-S13-H33 -65°; O1-C2-C14-C15 178°; C15-N16-C17-N18 0°; O3 on C4 equatorial; S6 on C5 equatorial; C8 on C9 equatorial; S13 on C12 axial	0.87
4	O1-C2-O3-C4 0°; C2-O3-C4-C5 162°; C11-C12-S13-H33 39°; O1-C2-C14-C15 -1°; C15-N16-C17-N18 -1°; O3 on C4 equatorial; S6 on C5 equatorial; C8 on C9 equatorial; S13 on C12 axial	0.90
5	O1-C2-O3-C4 3°; C2-O3-C4-C5 163°; C11-C12-S13-H33 -156°; O1-C2-C14-C15 -176°; C15-N16-C17-N18 0°; O3 on C4 equatorial; S6 on C5 equatorial; C8 on C9 equatorial; S13 on C12 axial	1.24